Enthalpies of homolysis, calculated (gas phase, 298.15 K, ±2 kJ/mol)

**O=C(O)CCC(CO)c1ccncc1**

bond	radicals formed	enthalpy of homolysis (kJ/mol)
C-O	O=[C]CCC(CO)c1ccncc1 + [OH]	463
C-C	O=[C]O + [CH2]CC(CO)c1ccncc1	394
C-C	[CH2]C(=O)O + [CH2]C(CO)c1ccncc1	364
C-C	[CH2]CC(=O)O + OC[CH]c1ccncc1	336
C-C	O=C(O)CC[CH]c1ccncc1 + [CH2]O	320
C-O	[CH2]C(CCC(=O)O)c1ccncc1 + [OH]	398
C-C	O=C(O)CC[CH]CO + [c]1ccncc1	427
O-H	[O]C(=O)CCC(CO)c1ccncc1 + [H]	464
C-H	O=C(O)[CH]CC(CO)c1ccncc1 + [H]	388
C-H	O=C(O)C[CH]C(CO)c1ccncc1 + [H]	414
C-H	O=C(O)CC[C](CO)c1ccncc1 + [H]	383
C-H	O=C(O)CCC([CH]O)c1ccncc1 + [H]	400
O-H	[O]CC(CCC(=O)O)c1ccncc1 + [H]	447
C-H	O=C(O)CCC(CO)c1[c]cncc1 + [H]	468
C-H	O=C(O)CCC(CO)c1c[c]ncc1 + [H]	449

**C=CCNS(=O)(=O)CC(N)=O**

bond	radicals formed	enthalpy of homolysis (kJ/mol)
C-C	[CH]=C + [CH2]NS(=O)(=O)CC(N)=O	405
C-N	[CH2]C=C + [NH]S(=O)(=O)CC(N)=O	323
N-S	C=CC[NH] + NC(=O)C[S](=O)=O	324
C-S	C=CCN[S](=O)=O + [CH2]C(N)=O	299
C-C	[CH2]S(=O)(=O)NCC=C + N[C]=O	377
C-N	C=CCNS(=O)(=O)C[C]=O + [NH2]	428
C-H	[CH]=CCNS(=O)(=O)CC(N)=O + [H]	469
C-H	C=[C]CNS(=O)(=O)CC(N)=O + [H]	461
C-H	C=C[CH]NS(=O)(=O)CC(N)=O + [H]	341
N-H	C=CC[N]S(=O)(=O)CC(N)=O + [H]	431
C-H	C=CCNS(=O)(=O)[CH]C(N)=O + [H]	414
N-H	C=CCNS(=O)(=O)CC([NH])=O + [H]	481

**O=Cc1ncccn1**

bond	radicals formed	enthalpy of homolysis (kJ/mol)
C-C	[CH]=O + [c]1ncccn1	381
C-H	O=[C]c1ncccn1 + [H]	382
C-H	O=Cc1n[c]ccn1 + [H]	447
C-H	O=Cc1nc[c]cn1 + [H]	480

**O=C(Nc1cc2c(nn1)CCCCS2)C12CCCCC1NCCC2**

bond	radicals formed	enthalpy of homolysis (kJ/mol)
C-N	O=[C]C12CCCCC1NCCC2 + [NH]c1cc2c(nn1)CCCCS2	382
C-N	[NH]C(=O)C12CCCCC1NCCC2 + [c]1cc2c(nn1)CCCCS2	482
C-C	O=[C]Nc1cc2c(nn1)CCCCS2 + C1CCC2NCCC[C]2C1	379
N-H	O=C([N]c1cc2c(nn1)CCCCS2)C12CCCCC1NCCC2 + [H]	456
C-H	O=C(Nc1[c]c2c(nn1)CCCCS2)C12CCCCC1NCCC2 + [H]	473
C-H	O=C(Nc1cc2c(nn1)[CH]CCCS2)C12CCCCC1NCCC2 + [H]	388
C-H	O=C(Nc1cc2c(nn1)C[CH]CCS2)C12CCCCC1NCCC2 + [H]	411
C-H	O=C(Nc1cc2c(nn1)CC[CH]CS2)C12CCCCC1NCCC2 + [H]	408
C-H	O=C(Nc1cc2c(nn1)CCC[CH]S2)C12CCCCC1NCCC2 + [H]	402
C-H	O=C(Nc1cc2c(nn1)CCCCS2)C12[CH]CCCC1NCCC2 + [H]	422
C-H	O=C(Nc1cc2c(nn1)CCCCS2)C12C[CH]CCC1NCCC2 + [H]	416
C-H	O=C(Nc1cc2c(nn1)CCCCS2)C12CC[CH]CC1NCCC2 + [H]	414
C-H	O=C(Nc1cc2c(nn1)CCCCS2)C12CCC[CH]C1NCCC2 + [H]	416
C-H	O=C(Nc1cc2c(nn1)CCCCS2)C12CCCC[C]1NCCC2 + [H]	380
N-H	O=C(Nc1cc2c(nn1)CCCCS2)C12CCCCC1[N]CCC2 + [H]	406
C-H	O=C(Nc1cc2c(nn1)CCCCS2)C12CC[CH]NC1CCCC2 + [H]	391
C-H	O=C(Nc1cc2c(nn1)CCCCS2)C12C[CH]CNC1CCCC2 + [H]	417
C-H	O=C(Nc1cc2c(nn1)CCCCS2)C12[CH]CCNC1CCCC2 + [H]	414

**CC(=O)n1cnnc1**

bond	radicals formed	enthalpy of homolysis (kJ/mol)
C-C	[CH3] + O=[C]n1cnnc1	384
C-N	C[C]=O + C1=NN=C[N]1	372
C-H	[CH2]C(=O)n1cnnc1 + [H]	411
C-H	CC(=O)n1[c]nnc1 + [H]	493

**C=Cc1cncc(Cl)c1**

bond	radicals formed	enthalpy of homolysis (kJ/mol)
C-C	[CH]=C + Clc1c[c]cnc1	487
C-Cl	C=Cc1c[c]cnc1 + [Cl]	403
C-H	[CH]=Cc1cncc(Cl)c1 + [H]	465
C-H	C=[C]c1cncc(Cl)c1 + [H]	433
C-H	C=Cc1[c]ncc(Cl)c1 + [H]	449
C-H	C=Cc1cn[c]c(Cl)c1 + [H]	455
C-H	C=Cc1[c]c(Cl)cnc1 + [H]	475